Electron affinities of radicals (computed, gas phase, 298.15 K, ±2 kJ/mol)

radical: anion; electron affinity (kJ/mol)
[NH]C(=O)CC=NCC=O: [NH-]C(=O)CC=NCC=O; 316
NC(=O)[CH]C=NCC=O: NC(=O)[CH-]C=NCC=O; 247
NC(=O)CC=N[CH]C=O: NC(=O)CC=N[CH-]C=O; 233
[O]Cc1cc(O)n[nH]1: [O-]Cc1cc(O)n[nH]1; 253
[O]c1cc(CO)[nH]n1: [O-]c1cc(CO)[nH]n1; 203
OCC1=CC(O)=N[N]1: OCc1cc(O)n[n-]1; 281
[CH2]C(=O)Oc1cccc(C(=O)OCCN)c1: [CH2-]C(=O)Oc1cccc(C(=O)OCCN)c1; 228
CC(=O)Oc1cccc(C(=O)OCC[NH])c1: CC(=O)Oc1cccc(C(=O)OCC[NH-])c1; 111